**Bond dissociation enthalpies, calculated (gas phase, 298.15 K, some bonds left out, machine-learned potential, ±0.6 kcal/mol)**

CC(=O)C(O)C1CC(C)(S)Nc2nc(NO)[nH]c21

bond: radicals formed; bond dissociation enthalpy (kcal/mol)
C-H: [CH2]C1(S)CC(C(O)C(C)=O)c2[nH]c(NO)nc2N1 + [H]; 104.7
C-H: CC(=O)C(O)C1[CH]C(C)(S)Nc2nc(NO)[nH]c21 + [H]; 100.1
C-H: [CH2]C(=O)C(O)C1CC(C)(S)Nc2nc(NO)[nH]c21 + [H]; 97.6
C-N: CC(=O)C(O)C1CC(C)(S)Nc2n[c][nH]c21 + [NH]O; 91.6
C-O: CC(=O)[CH]C1CC(C)(S)Nc2nc(NO)[nH]c21 + [OH]; 87.9
C-C: [CH3] + CC1(S)CC(C(O)[C]=O)c2[nH]c(NO)nc2N1; 86.2
S-H: CC(=O)C(O)C1CC(C)([S])Nc2nc(NO)[nH]c21 + [H]; 84.5
N-H: CC(=O)C(O)C1CC(C)(S)[N]c2nc(NO)[nH]c21 + [H]; 83.9
C-H: CC(=O)C(O)[C]1CC(C)(S)Nc2nc(NO)[nH]c21 + [H]; 82.5
C-C: CC(=O)C(O)C1C[C](S)Nc2nc(NO)[nH]c21 + [CH3]; 82.5
C-H: CC(=O)[C](O)C1CC(C)(S)Nc2nc(NO)[nH]c21 + [H]; 81.7
C-C: C[C]=O + CC1(S)CC([CH]O)c2[nH]c(NO)nc2N1; 80.8
N-H: CC(=O)C(O)C1CC(C)(S)NC2=C1[N]C(NO)=N2 + [H]; 72.8
O-H: CC(=O)C(O)C1CC(C)(S)Nc2nc(N[O])[nH]c21 + [H]; 71.7
N-H: CC(=O)C(O)C1CC(C)(S)Nc2nc([N]O)[nH]c21 + [H]; 71.2
C-S: C[C]1CC(C(O)C(C)=O)c2[nH]c(NO)nc2N1 + [SH]; 70.0
C-C: CC(=O)[CH]O + CC1(S)C[CH]c2[nH]c(NO)nc2N1; 55.7
N-O: CC(=O)C(O)C1CC(C)(S)Nc2nc([NH])[nH]c21 + [OH]; 39.3

CSc1cc(O)ccn1

C-H: CSc1cc(O)[c]cn1 + [H]; 114.9
C-H: CSc1[c]c(O)ccn1 + [H]; 114.3
C-O: CSc1c[c]ccn1 + [OH]; 112.6
C-H: CSc1cc(O)c[c]n1 + [H]; 107.8
O-H: CSc1cc([O])ccn1 + [H]; 95.1
C-H: [CH2]Sc1cc(O)ccn1 + [H]; 94.8
C-S: C[S] + Oc1c[c]ncc1; 84.5
C-S: [CH3] + Oc1ccnc([S])c1; 74.2

N#CCc1cc(=O)c2ccccc2o1

C-H: N#CCc1[c]c(=O)c2ccccc2o1 + [H]; 117.4
C-H: N#CCc1cc(=O)c2[c]cccc2o1 + [H]; 115.5
C-H: N#CCc1cc(=O)c2ccc[c]c2o1 + [H]; 115.2
C-H: N#CCc1cc(=O)c2c[c]ccc2o1 + [H]; 113.7
C-H: N#CCc1cc(=O)c2cc[c]cc2o1 + [H]; 113.2
C-C: [C]#N + [CH2]c1cc(=O)c2ccccc2o1; 105.5
C-C: [CH2]C#N + O=c1c[c]oc2ccccc12; 95.9
C-H: N#C[CH]c1cc(=O)c2ccccc2o1 + [H]; 84.1